Reaction thermochemistry (calculated, gas phase, 298.15 K, ±0.6 kcal/mol)

reaction                                                                  type                                     ΔH (kcal/mol)  ΔG (kcal/mol)
C=CC(O)C(F)F + bromine, BrBr = OC(C(F)F)C(Br)CBr                          addition of bromine to the C=C bond      -27.5          -15.9
C=CC(O)C(F)F + hydrogen, [H][H] = CCC(O)C(F)F                             hydrogenation of the C=C bond            -31.8          -23.3
C=CC(O)C(F)F + chlorine, ClCl = C=CC(O)C(F)(F)Cl + hydrogen chloride, Cl  chlorination of a saturated carbon       -29.1          -28.2
C=CC(O)C(F)F + 1,3-butadiene, C=CC=C = OC(C(F)F)C1CC=CCC1                 Diels-Alder reaction with 1,3-butadiene  -40.1          -25.4